Bonds broken and formed (calculated, isolated molecules, 298.15 K, bond dissociation enthalpies in kcal/mol, ±0.5 kcal/mol):

CCC=NCCN + chloromethane (CCl) → methylamine (CN) + CCC=NCCCl; broken N-C in CCC=NCCN 87.2, C-Cl in chloromethane (CCl) 83.6; formed N-C in methylamine (CN) 84.2, C-Cl in CCC=NCCCl 85.8; ΔH 170.8 - 170.0 = 0.8 kcal/mol

CCC=NCCc1ccccc1 + ammonia (N) → CCC=NN + ethylbenzene (CCc1ccccc1); broken N-C in CCC=NCCc1ccccc1 76.9, N-H in ammonia (N) 107.2; formed N-N in CCC=NN 61.2, C-H in ethylbenzene (CCc1ccccc1) 101.8; ΔH 184.1 - 163.0 = 21.1 kcal/mol